**Conformers (computed, gas phase, atoms numbered as in the SMILES, hydrogens last, ±0.004 eV)**

C=C[C@@H](O/C=C/Cl)C1CCC1

{"conformer": "1", "shape": "C1-C2-C3-O4 136°; C2-C3-O4-C5 -75°; C3-O4-C5-C6 3°; C2-C3-C8-C9 172°", "energy_above_the_lowest_ev": 0.000}
{"conformer": "2", "shape": "C1-C2-C3-O4 122°; C2-C3-O4-C5 -69°; C3-O4-C5-C6 -170°; C2-C3-C8-C9 -67°", "energy_above_the_lowest_ev": 0.040}
{"conformer": "3", "shape": "C1-C2-C3-O4 134°; C2-C3-O4-C5 -76°; C3-O4-C5-C6 1°; C2-C3-C8-C9 -173°", "energy_above_the_lowest_ev": 0.056}
{"conformer": "4", "shape": "C1-C2-C3-O4 -9°; C2-C3-O4-C5 -75°; C3-O4-C5-C6 176°; C2-C3-C8-C9 -174°", "energy_above_the_lowest_ev": 0.067}
{"conformer": "5", "shape": "C1-C2-C3-O4 129°; C2-C3-O4-C5 -161°; C3-O4-C5-C6 -153°; C2-C3-C8-C9 66°", "energy_above_the_lowest_ev": 0.073}

C=C[C@@H](O/C=C\Cl)C1CCC1

{"conformer": "1", "shape": "C1-C2-C3-O4 124°; C2-C3-O4-C5 -69°; C3-O4-C5-C6 -179°; C2-C3-C8-C9 -173°", "energy_above_the_lowest_ev": 0.000}
{"conformer": "2", "shape": "C1-C2-C3-O4 125°; C2-C3-O4-C5 -67°; C3-O4-C5-C6 -177°; C2-C3-C8-C9 68°", "energy_above_the_lowest_ev": 0.003}
{"conformer": "3", "shape": "C1-C2-C3-O4 126°; C2-C3-O4-C5 -69°; C3-O4-C5-C6 175°; C2-C3-C8-C9 172°", "energy_above_the_lowest_ev": 0.004}
{"conformer": "4", "shape": "C1-C2-C3-O4 130°; C2-C3-O4-C5 -66°; C3-O4-C5-C6 176°; C2-C3-C8-C9 58°", "energy_above_the_lowest_ev": 0.050}

C=C[C@@H](O/C=C/Cl)[C@@H]1CO1

{"conformer": "1", "shape": "C1-C2-C3-O4 -4°; C2-C3-O4-C5 -82°; C3-O4-C5-C6 8°; C2-C3-C8-C9 141°", "energy_above_the_lowest_ev": 0.000}
{"conformer": "2", "shape": "C1-C2-C3-O4 134°; C2-C3-O4-C5 -76°; C3-O4-C5-C6 2°; C2-C3-C8-C9 38°", "energy_above_the_lowest_ev": 0.007}
{"conformer": "3", "shape": "C1-C2-C3-O4 135°; C2-C3-O4-C5 -79°; C3-O4-C5-C6 5°; C2-C3-C8-C9 -103°", "energy_above_the_lowest_ev": 0.021}
{"conformer": "4", "shape": "C1-C2-C3-O4 -6°; C2-C3-O4-C5 -83°; C3-O4-C5-C6 11°; C2-C3-C8-C9 -107°", "energy_above_the_lowest_ev": 0.027}
{"conformer": "5", "shape": "C1-C2-C3-O4 4°; C2-C3-O4-C5 -162°; C3-O4-C5-C6 -152°; C2-C3-C8-C9 143°", "energy_above_the_lowest_ev": 0.028}